Conformers of CC(=O)[C@@H](C=O)/C=C\[S@@](C)=O (calculated, gas phase, atoms numbered as in the SMILES, hydrogens last, ±0.1 kcal/mol)

| conformer | shape | energy above the lowest (kcal/mol) |
| --- | --- | --- |
| 1 | C1-C2-C4-C5 74°; C2-C4-C5-O6 2°; C2-C4-C7-C8 158°; C7-C8-S9-C10 -117° | 0.00 |
| 2 | C1-C2-C4-C5 148°; C2-C4-C5-O6 128°; C2-C4-C7-C8 106°; C7-C8-S9-C10 -129° | 0.32 |
| 3 | C1-C2-C4-C5 129°; C2-C4-C5-O6 -148°; C2-C4-C7-C8 143°; C7-C8-S9-C10 104° | 1.08 |